Deprotonation enthalpies, computed (isolated molecules, 298.15 K, ±0.5 kcal/mol)

COc1cc2cccc(OC(C)=O)c2[nH]1

ion formed: atom | deprotonation enthalpy (kcal/mol)
- COc1cc2cccc(OC(C)=O)c2[n-]1: N | 338.4
- [CH2-]C(=O)Oc1cccc2cc(OC)[nH]c12: C | 356.5

CC(=O)OC1CCC(Br)CC1

- [CH2-]C(=O)OC1CCC(Br)CC1: C | 366.5

NC1CC(S)OC1=O

- NC1CC([S-])OC1=O: S | 334.5
- N[C-]1CC(S)OC1=O: C | 361.4
- [NH-]C1CC(S)OC1=O: N | 374.7

OCN1CCC(Br)CC1

- [O-]CN1CCC(Br)CC1: O | 364.2

CN(C)c1cccc(S(=O)(=O)NCCO)c1

- CN(C)c1cccc(S(=O)(=O)[N-]CCO)c1: N | 339.5

OCc1cc(-c2ccccc2)on1

- [O-]Cc1cc(-c2ccccc2)on1: O | 364.8

COc1c[nH]c(F)n1

- COc1c[n-]c(F)n1: N | 339.6